Calculated conformers of CC(=O)Nc1ncsc1C[C@@H]1CO[C@H](N(CN)c2ccsc2)C1 (isolated molecules, atoms numbered as in the SMILES, hydrogens last, from a machine-learned potential, ±0.1 kcal/mol)

conformer: shape | ΔE (kcal/mol)
1: C1-C2-N4-C5 -175°; C2-N4-C5-N6 137°; S8-C9-C10-C11 121°; C9-C10-C11-C12 -59°; O13-C14-N15-C16 41° | 0.00
2: C1-C2-N4-C5 -174°; C2-N4-C5-N6 133°; S8-C9-C10-C11 84°; C9-C10-C11-C12 175°; O13-C14-N15-C16 61° | 0.60
3: C1-C2-N4-C5 -177°; C2-N4-C5-N6 145°; S8-C9-C10-C11 99°; C9-C10-C11-C12 66°; O13-C14-N15-C16 -47° | 2.55
4: C1-C2-N4-C5 -176°; C2-N4-C5-N6 141°; S8-C9-C10-C11 97°; C9-C10-C11-C12 61°; O13-C14-N15-C16 66° | 2.69
5: C1-C2-N4-C5 -170°; C2-N4-C5-N6 137°; S8-C9-C10-C11 119°; C9-C10-C11-C12 -68°; O13-C14-N15-C16 -51° | 3.58